## Enthalpies of homolysis (calculated, isolated molecules, 298.15 K, machine-learned potential, ±2 kJ/mol)

### O=C(CCCO)OC(=O)CC1CO1

bond  radicals formed                   enthalpy of homolysis (kJ/mol)
O-H   [O]CCCC(=O)OC(=O)CC1CO1 + [H]     447.4
C-H   O=C(CCCO)OC(=O)CC1[CH]O1 + [H]    436.9
C-H   O=C(CCCO)OC(=O)C[C]1CO1 + [H]     429.8
C-H   O=C(C[CH]CO)OC(=O)CC1CO1 + [H]    420.0
C-O   [CH2]CCC(=O)OC(=O)CC1CO1 + [OH]   406.1
C-H   O=C(CC[CH]O)OC(=O)CC1CO1 + [H]    396.7
C-H   O=C([CH]C1CO1)OC(=O)CCCO + [H]    392.4
C-C   O=[C]OC(=O)CC1CO1 + [CH2]CCO      391.6
C-H   O=C([CH]CCO)OC(=O)CC1CO1 + [H]    389.4
C-O   O=[C]CCCO + [O]C(=O)CC1CO1        388.7
C-O   [O]C(=O)CCCO + O=[C]CC1CO1        386.4
C-C   [CH2]C(=O)OC(=O)CCCO + [CH]1CO1   383.9
C-C   [CH2]CC(=O)OC(=O)CC1CO1 + [CH2]O  375.6
C-C   O=[C]OC(=O)CCCO + [CH2]C1CO1      370.5
C-C   [CH2]C(=O)OC(=O)CC1CO1 + [CH2]CO  370.0

### O=C(CCCO)OC(=O)Cc1cccs1

bond  radicals formed                     enthalpy of homolysis (kJ/mol)
C-H   O=C(CCCO)OC(=O)Cc1cc[c]s1 + [H]     493.0
C-H   O=C(CCCO)OC(=O)Cc1[c]ccs1 + [H]     488.0
C-H   O=C(CCCO)OC(=O)Cc1c[c]cs1 + [H]     482.6
O-H   [O]CCCC(=O)OC(=O)Cc1cccs1 + [H]     441.0
C-C   [CH2]C(=O)OC(=O)CCCO + [c]1cccs1    431.1
C-H   O=C(C[CH]CO)OC(=O)Cc1cccs1 + [H]    419.4
C-O   [CH2]CCC(=O)OC(=O)Cc1cccs1 + [OH]   401.8
C-H   O=C(CC[CH]O)OC(=O)Cc1cccs1 + [H]    397.9
C-C   O=[C]OC(=O)Cc1cccs1 + [CH2]CCO      393.6
C-H   O=C([CH]CCO)OC(=O)Cc1cccs1 + [H]    391.7
C-O   O=[C]CCCO + [O]C(=O)Cc1cccs1        386.4
C-O   [O]C(=O)CCCO + O=[C]Cc1cccs1        385.7
C-C   [CH2]CC(=O)OC(=O)Cc1cccs1 + [CH2]O  371.1
C-C   [CH2]C(=O)OC(=O)Cc1cccs1 + [CH2]CO  369.3
C-H   O=C([CH]c1cccs1)OC(=O)CCCO + [H]    344.3
C-C   O=[C]OC(=O)CCCO + [CH2]c1cccs1      316.4

### O=C(CCCl)OC(=O)CC1CC1

bond  radicals formed                   enthalpy of homolysis (kJ/mol)
C-H   O=C(CCCl)OC(=O)CC1[CH]C1 + [H]    456.2
C-H   O=C(CCCl)OC(=O)C[C]1CC1 + [H]     446.7
C-H   O=C(C[CH]Cl)OC(=O)CC1CC1 + [H]    412.8
C-H   O=C([CH]CCl)OC(=O)CC1CC1 + [H]    395.2
C-C   [CH2]C(=O)OC(=O)CCCl + [CH]1CC1   393.7
C-O   [O]C(=O)CCCl + O=[C]CC1CC1        380.8
C-O   O=[C]CCCl + [O]C(=O)CC1CC1        376.7
C-H   O=C([CH]C1CC1)OC(=O)CCCl + [H]    373.1
C-C   O=[C]OC(=O)CC1CC1 + [CH2]CCl      371.1
C-C   O=[C]OC(=O)CCCl + [CH2]C1CC1      366.9
C-Cl  [CH2]CC(=O)OC(=O)CC1CC1 + [Cl]    351.1
C-C   [CH2]C(=O)OC(=O)CC1CC1 + [CH2]Cl  350.0

### O=C(CCF)OC(=O)CCCl

bond  radicals formed                enthalpy of homolysis (kJ/mol)
C-F   [CH2]CC(=O)OC(=O)CCCl + [F]    468.6
C-H   O=C(C[CH]F)OC(=O)CCCl + [H]    420.9
C-H   O=C(C[CH]Cl)OC(=O)CCF + [H]    410.6
C-H   O=C([CH]CF)OC(=O)CCCl + [H]    398.4
C-H   O=C([CH]CCl)OC(=O)CCF + [H]    393.6
C-O   O=[C]CCF + [O]C(=O)CCCl        381.1
C-O   [O]C(=O)CCF + O=[C]CCCl        378.6
C-C   O=[C]OC(=O)CCCl + [CH2]CF      377.2
C-C   O=[C]OC(=O)CCF + [CH2]CCl      372.7
C-C   [CH2]C(=O)OC(=O)CCCl + [CH2]F  361.5
C-Cl  [CH2]CC(=O)OC(=O)CCF + [Cl]    350.4
C-C   [CH2]C(=O)OC(=O)CCF + [CH2]Cl  347.8

### O=C(CCF)OC(=O)C[N+](=O)[O-]

bond  radicals formed                         enthalpy of homolysis (kJ/mol)
C-F   [CH2]CC(=O)OC(=O)C[N+](=O)[O-] + [F]    468.0
C-H   O=C(C[CH]F)OC(=O)C[N+](=O)[O-] + [H]    420.9
C-H   O=C([CH][N+](=O)[O-])OC(=O)CCF + [H]    404.8
C-H   O=C([CH]CF)OC(=O)C[N+](=O)[O-] + [H]    399.2
C-O   O=[C]CCF + [O]C(=O)C[N+](=O)[O-]        388.7
C-C   O=[C]OC(=O)C[N+](=O)[O-] + [CH2]CF      384.5
C-O   [O]C(=O)CCF + O=[C]C[N+](=O)[O-]        375.9
C-C   [CH2]C(=O)OC(=O)C[N+](=O)[O-] + [CH2]F  364.2
C-C   O=[C]OC(=O)CCF + [CH2][N+](=O)[O-]      351.6
C-N   [CH2]C(=O)OC(=O)CCF + O=[N+][O-]        208.8

### O=C(CCO)OC(=O)CCO

bond  radicals formed               enthalpy of homolysis (kJ/mol)
O-H   [O]CCC(=O)OC(=O)CCO + [H]     449.8
C-O   [CH2]CC(=O)OC(=O)CCO + [OH]   403.5
C-H   O=C(C[CH]O)OC(=O)CCO + [H]    400.2
C-H   O=C([CH]CO)OC(=O)CCO + [H]    400.1
C-C   O=[C]OC(=O)CCO + [CH2]CO      385.9
C-O   O=[C]CCO + [O]C(=O)CCO        384.1
C-C   [CH2]C(=O)OC(=O)CCO + [CH2]O  359.2

### O=C(CCO)OC(=O)Cc1ccccc1

bond  radicals formed                     enthalpy of homolysis (kJ/mol)
C-H   O=C(CCO)OC(=O)Cc1[c]cccc1 + [H]     474.9
C-H   O=C(CCO)OC(=O)Cc1cc[c]cc1 + [H]     470.1
C-H   O=C(CCO)OC(=O)Cc1c[c]ccc1 + [H]     470.0
O-H   [O]CCC(=O)OC(=O)Cc1ccccc1 + [H]     447.1
C-C   [CH2]C(=O)OC(=O)CCO + [c]1ccccc1    419.3
C-H   O=C([CH]CO)OC(=O)Cc1ccccc1 + [H]    401.0
C-O   [CH2]CC(=O)OC(=O)Cc1ccccc1 + [OH]   398.9
C-H   O=C(C[CH]O)OC(=O)Cc1ccccc1 + [H]    396.3
C-C   O=[C]OC(=O)Cc1ccccc1 + [CH2]CO      389.4
C-O   [O]C(=O)CCO + O=[C]Cc1ccccc1        384.6
C-O   O=[C]CCO + [O]C(=O)Cc1ccccc1        382.3
C-H   O=C([CH]c1ccccc1)OC(=O)CCO + [H]    368.6
C-C   [CH2]C(=O)OC(=O)Cc1ccccc1 + [CH2]O  354.4
C-C   O=[C]OC(=O)CCO + [CH2]c1ccccc1      327.3

### O=C(CCl)OC(=O)CCCl

bond  radicals formed                enthalpy of homolysis (kJ/mol)
C-H   O=C(CCl)OC(=O)C[CH]Cl + [H]    410.5
C-H   O=C([CH]CCl)OC(=O)CCl + [H]    398.1
C-H   O=C([CH]Cl)OC(=O)CCCl + [H]    383.8
C-O   [O]C(=O)CCl + O=[C]CCCl        381.3
C-C   O=[C]OC(=O)CCl + [CH2]CCl      378.6
C-O   O=[C]CCl + [O]C(=O)CCCl        374.8
C-C   O=[C]OC(=O)CCCl + [CH2]Cl      355.2
C-C   [CH2]C(=O)OC(=O)CCl + [CH2]Cl  351.9
C-Cl  [CH2]CC(=O)OC(=O)CCl + [Cl]    350.1
C-Cl  [CH2]C(=O)OC(=O)CCCl + [Cl]    316.9